Proton affinities (calculated, gas phase, 298.15 K, machine-learned potential, ±2 kJ/mol)

COC(=O)c1csc(C(F)(F)F)n1:

ion formed                    atom  proton affinity (kJ/mol)
COC(=O)c1csc(C(F)(F)F)[nH+]1  N     872
COC(=[OH+])c1csc(C(F)(F)F)n1  O     848
C[OH+]C(=O)c1csc(C(F)(F)F)n1  O     772

O=C1C=CC(=O)C(c2ccc(Cl)cc2)=C1:

ion formed                          atom  proton affinity (kJ/mol)
O=C1C=CC(=[OH+])C=C1c1ccc(Cl)cc1    O     841
O=C1C=CC(=[OH+])C(c2ccc(Cl)cc2)=C1  O     803

CC(=O)C(CCO)CCC(=O)O:

ion formed                atom  proton affinity (kJ/mol)
CC(=[OH+])C(CCO)CCC(=O)O  O     904

O=[N+]([O-])C1CCN(c2ccccc2)CC1:

ion formed                          atom  proton affinity (kJ/mol)
O=[N+]([O-])C1CC[NH+](c2ccccc2)CC1  N     934

O=C(O)COC(=O)CS:

ion formed            atom  proton affinity (kJ/mol)
O=C(O)COC(=[OH+])CS   O     833
O=C(O)COC(=O)C[SH2+]  S     786
O=C(O)C[OH+]C(=O)CS   O     763

CS(=O)(=O)COCC(F)(F)F:

ion formed                 atom  proton affinity (kJ/mol)
CS(=O)(=[OH+])COCC(F)(F)F  O     786

CC(=O)Nc1ccc(Cl)cc1CO:

ion formed                 atom  proton affinity (kJ/mol)
CC(=[OH+])Nc1ccc(Cl)cc1CO  O     899

O=CNC(=O)NF:

ion formed       atom  proton affinity (kJ/mol)
O=C(NF)NC=[OH+]  O     808

CC(=O)c1ncccc1C(N)=O:

ion formed                atom  proton affinity (kJ/mol)
CC(=O)c1[nH+]cccc1C(N)=O  N     919
CC(=O)c1ncccc1C(N)=[OH+]  O     919

Nc1ccc(C2=CCCC2)cc1:

ion formed                atom  proton affinity (kJ/mol)
[NH3+]c1ccc(C2=CCCC2)cc1  N     892

CS(=O)C1=CC1CCO:

ion formed           atom  proton affinity (kJ/mol)
CS(=[OH+])C1=CC1CCO  O     922